# Proton affinities, calculated (isolated molecules, 298.15 K, ±0.5 kcal/mol)

## CC(=O)C(=O)CCC(=O)C#N

ion formed	atom	proton affinity (kcal/mol)
CC(=O)C(=[OH+])CCC(=O)C#N	O	190.1
CC(=[OH+])C(=O)CCC(=O)C#N	O	189.7
CC(=O)C(=O)CCC(=O)C#[NH+]	N	183.3

## CC(=O)C(=O)CCC(=O)C(F)F

ion formed	atom	proton affinity (kcal/mol)
CC(=O)C(=[OH+])CCC(=O)C(F)F	O	196.3
CC(=[OH+])C(=O)CCC(=O)C(F)F	O	195.8

## CC(=O)CC(=O)CCC(=O)CN

ion formed	atom	proton affinity (kcal/mol)
CC(=O)CC(=O)CCC(=O)C[NH3+]	N	231.8
CC(=O)CC(=O)CCC(=[OH+])CN	O	220.5
CC(=O)CC(=[OH+])CCC(=O)CN	O	217.8

## CC(=O)CCC(=O)C(=O)O

ion formed	atom	proton affinity (kcal/mol)
CC(=[OH+])CCC(=O)C(=O)O	O	201.6
CC(=O)CCC(=O)C(=O)[OH2+]	O	178.4